Computed conformers (isolated molecules, atoms numbered as in the SMILES, hydrogens last, ±0.004 eV)

**CCO[C@](F)(NC(C)=O)c1nc(C(F)(F)F)ns1**

conformer,shape,relative energy (eV)
1,C1-C2-O3-C4 172°; C2-O3-C4-F5 -64°; O3-C4-N6-C7 -170°; C4-N6-C7-C8 177°; O3-C4-C10-N11 61°,0.000
2,C1-C2-O3-C4 107°; C2-O3-C4-F5 -58°; O3-C4-N6-C7 -169°; C4-N6-C7-C8 180°; O3-C4-C10-N11 58°,0.059
3,C1-C2-O3-C4 176°; C2-O3-C4-F5 52°; O3-C4-N6-C7 -169°; C4-N6-C7-C8 168°; O3-C4-C10-N11 75°,0.121
4,C1-C2-O3-C4 178°; C2-O3-C4-F5 61°; O3-C4-N6-C7 -68°; C4-N6-C7-C8 8°; O3-C4-C10-N11 163°,0.131
5,C1-C2-O3-C4 -103°; C2-O3-C4-F5 27°; O3-C4-N6-C7 56°; C4-N6-C7-C8 172°; O3-C4-C10-N11 157°,0.164

**CCO[C@H](F)[C@@](C)(OC(F)(F)F)c1nsnc1C(C)=O**

conformer,shape,relative energy (eV)
1,C1-C2-O3-C4 -172°; C2-O3-C4-F5 -73°; O3-C4-C6-C7 96°; C4-C6-O8-C9 -78°; C6-O8-C9-F10 166°,0.000
2,C1-C2-O3-C4 -173°; C2-O3-C4-F5 -71°; O3-C4-C6-C7 -59°; C4-C6-O8-C9 -156°; C6-O8-C9-F10 78°,0.058
3,C1-C2-O3-C4 -87°; C2-O3-C4-F5 -77°; O3-C4-C6-C7 48°; C4-C6-O8-C9 74°; C6-O8-C9-F10 72°,0.074
4,C1-C2-O3-C4 93°; C2-O3-C4-F5 -71°; O3-C4-C6-C7 65°; C4-C6-O8-C9 60°; C6-O8-C9-F10 167°,0.085

**CCO[C@H](F)Sc1cc(P(C)C)c(OC)c2cncnc12**

conformer,shape,relative energy (eV)
1,C1-C2-O3-C4 165°; C2-O3-C4-F5 57°; O3-C4-S6-C7 -40°; C4-S6-C7-C8 126°; C8-C9-P10-C11 8°,0.000
2,C1-C2-O3-C4 -173°; C2-O3-C4-F5 -83°; O3-C4-S6-C7 -41°; C4-S6-C7-C8 134°; C8-C9-P10-C11 8°,0.038
3,C1-C2-O3-C4 -174°; C2-O3-C4-F5 -72°; O3-C4-S6-C7 179°; C4-S6-C7-C8 -119°; C8-C9-P10-C11 9°,0.046
4,C1-C2-O3-C4 180°; C2-O3-C4-F5 -77°; O3-C4-S6-C7 171°; C4-S6-C7-C8 -123°; C8-C9-P10-C11 8°,0.047
5,C1-C2-O3-C4 -84°; C2-O3-C4-F5 -82°; O3-C4-S6-C7 173°; C4-S6-C7-C8 -123°; C8-C9-P10-C11 -8°,0.079

**CCO[C@H](N(c1nnn[nH]1)[C@H](N)CO[C@H]1CCCNC1)C(F)(F)F**

conformer,shape,relative energy (eV)
1,C1-C2-O3-C4 171°; C2-O3-C4-N5 -84°; O3-C4-N5-C6 125°; C4-N5-C6-N7 -23°; C4-N5-C11-N12 -118°; O14 on C15 axial,0.000
2,C1-C2-O3-C4 173°; C2-O3-C4-N5 -75°; O3-C4-N5-C6 -19°; C4-N5-C6-N7 149°; C4-N5-C11-N12 -86°; O14 on C15 equatorial,0.112
3,C1-C2-O3-C4 79°; C2-O3-C4-N5 -89°; O3-C4-N5-C6 -24°; C4-N5-C6-N7 161°; C4-N5-C11-N12 -101°; O14 on C15 equatorial,0.161
4,C1-C2-O3-C4 74°; C2-O3-C4-N5 -140°; O3-C4-N5-C6 -39°; C4-N5-C6-N7 177°; C4-N5-C11-N12 33°; O14 on C15 equatorial,0.206
5,C1-C2-O3-C4 175°; C2-O3-C4-N5 -85°; O3-C4-N5-C6 114°; C4-N5-C6-N7 -7°; C4-N5-C11-N12 -134°; O14 on C15 axial,0.307

**CCO[C@H](N(c1nnn[nH]1)[C@H](N)CO[C@@H]1CCCNC1)C(F)(F)F**

conformer,shape,relative energy (eV)
1,C1-C2-O3-C4 -77°; C2-O3-C4-N5 -75°; O3-C4-N5-C6 -37°; C4-N5-C6-N7 -179°; C4-N5-C11-N12 52°; O14 on C15 axial; hydrogen bond N10-H···O3 2.21 Å; hydrogen bond N19-H···N7 2.21 Å,0.000
2,C1-C2-O3-C4 176°; C2-O3-C4-N5 -134°; O3-C4-N5-C6 -36°; C4-N5-C6-N7 169°; C4-N5-C11-N12 46°; O14 on C15 equatorial,0.044
3,C1-C2-O3-C4 172°; C2-O3-C4-N5 -162°; O3-C4-N5-C6 -69°; C4-N5-C6-N7 -155°; C4-N5-C11-N12 -148°; O14 on C15 axial; hydrogen bond N12-H···N7 2.23 Å,0.133
4,C1-C2-O3-C4 -178°; C2-O3-C4-N5 -71°; O3-C4-N5-C6 -35°; C4-N5-C6-N7 173°; C4-N5-C11-N12 29°; O14 on C15 axial,0.144
5,C1-C2-O3-C4 72°; C2-O3-C4-N5 -93°; O3-C4-N5-C6 150°; C4-N5-C6-N7 -177°; C4-N5-C11-N12 -109°; O14 on C15 equatorial,0.284

**CCO[C@H](N(c1nnn[nH]1)[C@@H](N)CO[C@H]1CCCNC1)C(F)(F)F**

conformer,shape,relative energy (eV)
1,C1-C2-O3-C4 -69°; C2-O3-C4-N5 -68°; O3-C4-N5-C6 -40°; C4-N5-C6-N7 -174°; C4-N5-C11-N12 116°; O14 on C15 equatorial; hydrogen bond N10-H···O3 2.21 Å,0.000
2,C1-C2-O3-C4 -76°; C2-O3-C4-N5 -75°; O3-C4-N5-C6 -37°; C4-N5-C6-N7 178°; C4-N5-C11-N12 -53°; O14 on C15 equatorial,0.077
3,C1-C2-O3-C4 -180°; C2-O3-C4-N5 -70°; O3-C4-N5-C6 -43°; C4-N5-C6-N7 -173°; C4-N5-C11-N12 111°; O14 on C15 equatorial; hydrogen bond N12-H···N7 2.28 Å,0.207